Relaxed molecules: computed positions (Å); atoms in the order of the SMILES, hydrogens last

BrCCc1cccs1

Bonds of each atom but hydrogen, with their lengths:
Br1: C2 1.945
C2: Br1 1.945, C3 1.519, H9 1.086, H10 1.085
C3: C2 1.519, C4 1.498, H11 1.090, H12 1.089
C4: C3 1.498, C5 1.368, S8 1.720
C5: C4 1.368, C6 1.422, H13 1.080
C6: C5 1.422, C7 1.366, H14 1.078
C7: C6 1.366, S8 1.711, H15 1.077
S8: C4 1.720, C7 1.711

Aromatic bonds: C4:C5, C4:S8, C5:C6, C6:C7, C7:S8

Positions:
Br1 -1.087 -1.983 -3.308
C2 -0.787 -0.644 -1.929
C3 -0.213 -1.281 -0.675
C4 0.030 -0.239 0.374
C5 1.178 0.467 0.610
C6 1.036 1.433 1.644
C7 -0.222 1.444 2.175
S8 -1.230 0.285 1.421
H9 -1.751 -0.180 -1.744
H10 -0.106 0.085 -2.356
H11 -0.895 -2.050 -0.312
H12 0.729 -1.772 -0.917
H13 2.093 0.294 0.063
H14 1.829 2.081 1.982
H15 -0.605 2.062 2.969

CC(=O)[C@H]1C(=O)NC(=O)[C@@H]1c1ccccc1

Bonds of each atom but hydrogen, with their lengths:
C1: C2 1.498, H17 1.092, H18 1.085, H19 1.090
C2: C1 1.498, O3 1.210, C4 1.530
O3: C2 1.210
C4: C2 1.530, C5 1.528, C10 1.532, H20 1.093
C5: C4 1.528, O6 1.205, N7 1.377
O6: C5 1.205
N7: C5 1.377, C8 1.390, H21 1.008
C8: N7 1.390, O9 1.203, C10 1.520
O9: C8 1.203
C10: C4 1.532, C8 1.520, C11 1.503, H22 1.094
C11: C10 1.503, C12 1.394, C16 1.393
C12: C11 1.394, C13 1.389, H23 1.083
C13: C12 1.389, C14 1.391, H24 1.081
C14: C13 1.391, C15 1.391, H25 1.080
C15: C14 1.391, C16 1.390, H26 1.081
C16: C11 1.393, C15 1.390, H27 1.082

Double bonds: C2=O3, C5=O6, C8=O9
Aromatic bonds: C11:C12, C11:C16, C12:C13, C13:C14, C14:C15, C15:C16

Positions:
C1 -0.199 -0.393 3.503
C2 0.641 -0.274 2.268
O3 1.686 -0.864 2.115
C4 0.099 0.645 1.172
C5 0.207 2.117 1.568
O6 -0.127 2.630 2.606
N7 0.742 2.781 0.487
C8 1.059 1.973 -0.599
O9 1.457 2.381 -1.658
C10 0.839 0.533 -0.165
C11 0.154 -0.342 -1.177
C12 -0.823 0.161 -2.035
C13 -1.493 -0.685 -2.910
C14 -1.194 -2.043 -2.936
C15 -0.217 -2.550 -2.086
C16 0.455 -1.702 -1.213
H17 -1.142 -0.878 3.244
H18 0.322 -0.979 4.253
H19 -0.438 0.602 3.877
H20 -0.968 0.439 1.051
H21 0.876 3.780 0.479
H22 1.833 0.127 0.045
H23 -1.051 1.220 -2.037
H24 -2.244 -0.283 -3.576
H25 -1.714 -2.700 -3.618
H26 0.026 -3.603 -2.106
H27 1.216 -2.094 -0.551

C#CC[C@H](Cl)B(O)O

Bonds of each atom but hydrogen, with their lengths:
C1: C2 1.205, H9 1.061
C2: C1 1.205, C3 1.462
C3: C2 1.462, C4 1.524, H10 1.090, H11 1.088
C4: C3 1.524, Cl5 1.809, B6 1.590, H12 1.088
Cl5: C4 1.809
B6: C4 1.590, O7 1.361, O8 1.354
O7: B6 1.361, H13 0.957
O8: B6 1.354, H14 0.960

Triple bond: C1#C2

C4 [C@H]: H12, Cl5, B6 anticlockwise seen from C3

Positions:
C1 -0.930 -2.435 0.957
C2 -0.457 -1.785 0.059
C3 0.080 -0.942 -1.008
C4 -0.288 0.514 -0.748
Cl5 0.197 1.511 -2.177
B6 0.453 1.179 0.492
O7 0.002 2.308 1.104
O8 1.596 0.599 0.928
H9 -1.333 -3.024 1.742
H10 -0.327 -1.260 -1.968
H11 1.163 -1.042 -1.050
H12 -1.370 0.613 -0.687
H13 -0.784 2.678 0.703
H14 1.999 1.086 1.650

Cc1ccc(CBC(N)=O)cc1

Bonds of each atom but hydrogen, with their lengths:
C1: C2 1.503, H13 1.090, H14 1.089, H15 1.088
C2: C1 1.503, C3 1.395, C12 1.394
C3: C2 1.395, C4 1.390, H16 1.083
C4: C3 1.390, C5 1.397, H17 1.083
C5: C4 1.397, C6 1.516, C11 1.397
C6: C5 1.516, B7 1.563, H18 1.088, H19 1.088
B7: C6 1.563, C8 1.565, H20 1.190
C8: B7 1.565, N9 1.350, O10 1.232
N9: C8 1.350, H21 1.004, H22 1.006
O10: C8 1.232
C11: C5 1.397, C12 1.390, H23 1.082
C12: C2 1.394, C11 1.390, H24 1.082

Double bond: C8=O10
Aromatic bonds: C2:C3, C2:C12, C3:C4, C4:C5, C5:C11, C11:C12

Positions:
C1 1.224 -2.264 2.614
C2 1.028 -1.254 1.518
C3 0.656 -1.650 0.233
C4 0.491 -0.719 -0.786
C5 0.705 0.642 -0.554
C6 0.449 1.671 -1.638
B7 -1.010 2.028 -1.205
C8 -2.239 1.285 -1.828
N9 -2.754 0.094 -1.457
O10 -2.701 1.957 -2.752
C11 1.066 1.040 0.736
C12 1.230 0.105 1.751
H13 2.277 -2.529 2.714
H14 0.892 -1.870 3.573
H15 0.670 -3.177 2.408
H16 0.494 -2.701 0.027
H17 0.200 -1.048 -1.776
H18 1.154 2.495 -1.556
H19 0.525 1.212 -2.622
H20 -1.226 2.876 -0.399
H21 -2.322 -0.448 -0.731
H22 -3.548 -0.273 -1.953
H23 1.223 2.091 0.941
H24 1.515 0.438 2.740